Proton affinities (computed, isolated molecules, 298.15 K, ±0.6 kcal/mol):

**Nc1cccc(C(F)(F)F)n1**

| ion formed | atom | proton affinity (kcal/mol) |
| --- | --- | --- |
| Nc1cccc(C(F)(F)F)[nH+]1 | N | 216.9 |
| [NH3+]c1cccc(C(F)(F)F)n1 | N | 200.5 |

**O=C(NCC1CC1)c1cccc([N+](=O)[O-])c1**

| ion formed | atom | proton affinity (kcal/mol) |
| --- | --- | --- |
| O=[N+]([O-])c1cccc(C(=[OH+])NCC2CC2)c1 | O | 212.1 |

**NC(=O)c1cccc(NC(=O)CC(=O)O)c1**

| ion formed | atom | proton affinity (kcal/mol) |
| --- | --- | --- |
| NC(=[OH+])c1cccc(NC(=O)CC(=O)O)c1 | O | 218.4 |
| NC(=O)c1cccc(NC(=[OH+])CC(=O)O)c1 | O | 213.0 |

**Cc1nnno1**

| ion formed | atom | proton affinity (kcal/mol) |
| --- | --- | --- |
| Cc1[nH+]nno1 | N | 192.6 |
| Cc1n[nH+]no1 | N | 184.4 |
| Cc1nn[nH+]o1 | N | 173.9 |

**CC(C)(CCl)C1CC(C#N)C(Br)S1**

| ion formed | atom | proton affinity (kcal/mol) |
| --- | --- | --- |
| CC(C)(CCl)C1CC(C#N)C(Br)[SH+]1 | S | 192.0 |
| CC(C)(CCl)C1CC(C#[NH+])C(Br)S1 | N | 189.4 |

**CC(=O)c1ccc(Cc2ccccc2)s1**

| ion formed | atom | proton affinity (kcal/mol) |
| --- | --- | --- |
| CC(=[OH+])c1ccc(Cc2ccccc2)s1 | O | 214.1 |

**CC(=O)CC1NC(=O)C1c1ccccc1**

| ion formed | atom | proton affinity (kcal/mol) |
| --- | --- | --- |
| CC(=O)CC1NC(=[OH+])C1c1ccccc1 | O | 214.0 |
| CC(=[OH+])CC1NC(=O)C1c1ccccc1 | O | 208.3 |

**C#CCC=COC[SiH3]**

| ion formed | atom | proton affinity (kcal/mol) |
| --- | --- | --- |
| C#CCC=C[OH+]C[SiH3] | O | 196.4 |

**CC(C)Oc1ccccn1**

| ion formed | atom | proton affinity (kcal/mol) |
| --- | --- | --- |
| CC(C)Oc1cccc[nH+]1 | N | 226.3 |
| CC(C)[OH+]c1ccccn1 | O | 194.2 |